# Proton affinities (calculated, gas phase, 298.15 K, ±3 kJ/mol)

## ClCN(c1ccncc1)C12CCSC1CCCN2

ion formed	atom	proton affinity (kJ/mol)
ClCN(c1cc[nH+]cc1)C12CCSC1CCCN2	N	987
ClCN(c1ccncc1)C12CCSC1CCC[NH2+]2	N	949
ClC[NH+](c1ccncc1)C12CCSC1CCCN2	N	888
ClCN(c1ccncc1)C12CC[SH+]C1CCCN2	S	854

## Cc1ccnn1B(O)O[Si](C)(C)C

ion formed	atom	proton affinity (kJ/mol)
Cc1cc[nH+]n1B(O)O[Si](C)(C)C	N	915
Cc1ccnn1B(O)[OH+][Si](C)(C)C	O	809